## Bond dissociation enthalpies (computed, gas phase, 298.15 K, some bonds left out, from a machine-learned potential, ±0.5 kcal/mol)

### C[Si](C)(C)c1ncnn1C(F)F

bond	radicals formed	bond dissociation enthalpy (kcal/mol)
C-H	C[Si](C)(C)c1n[c]nn1C(F)F + hydrogen atom ([H])	118.7
C-F	C[Si](C)(C)c1ncnn1[CH]F + fluorine atom ([F])	118.5
C-Si	C[Si](C)C + FC(F)n1[c]ncn1	113.7
C-H	C[Si](C)(C)c1ncnn1[C](F)F + hydrogen atom ([H])	104.7
C-H	[CH2][Si](C)(C)c1ncnn1C(F)F + hydrogen atom ([H])	101.5
C-N	C[Si](C)(C)C1=NC=N[N]1 + F[CH]F	100.0
C-Si	methyl radical ([CH3]) + C[Si](C)c1ncnn1C(F)F	92.4

### COP(=O)(OC)Oc1ccc(NC(C)=O)cc1

bond	radicals formed	bond dissociation enthalpy (kcal/mol)
C-H	COP(=O)(OC)Oc1[c]cc(NC(C)=O)cc1 + hydrogen atom ([H])	114.8
C-H	COP(=O)(OC)Oc1c[c]c(NC(C)=O)cc1 + hydrogen atom ([H])	113.4
O-P	methoxy radical (C[O]) + CO[P](=O)Oc1ccc(NC(C)=O)cc1	112.2
C-N	COP(=O)(OC)Oc1cc[c]cc1 + CC([NH])=O	109.8
C-O	COP([O])(=O)OC + CC(=O)Nc1cc[c]cc1	105.6
C-H	[CH2]OP(=O)(OC)Oc1ccc(NC(C)=O)cc1 + hydrogen atom ([H])	99.9
C-H	[CH2]C(=O)Nc1ccc(OP(=O)(OC)OC)cc1 + hydrogen atom ([H])	97.9
N-H	COP(=O)(OC)Oc1ccc([N]C(C)=O)cc1 + hydrogen atom ([H])	95.3
C-O	methyl radical ([CH3]) + COP([O])(=O)Oc1ccc(NC(C)=O)cc1	90.7
O-P	CO[P](=O)OC + CC(=O)Nc1ccc([O])cc1	88.1
C-C	COP(=O)(OC)Oc1ccc(N[C]=O)cc1 + methyl radical ([CH3])	87.9
C-N	COP(=O)(OC)Oc1ccc([NH])cc1 + acetyl radical (C[C]=O)	82.2

### ON=Cn1cc(F)nn1

bond	radicals formed	bond dissociation enthalpy (kcal/mol)
C-F	ON=Cn1c[c]nn1 + fluorine atom ([F])	129.1
C-H	ON=Cn1[c]c(F)nn1 + hydrogen atom ([H])	123.1
C-N	[CH]=NO + FC1=C[N]N=N1	97.2
O-H	[O]N=Cn1cc(F)nn1 + hydrogen atom ([H])	87.0
N-O	hydroxyl radical ([OH]) + [N]=Cn1cc(F)nn1	64.6